# Computed vibrations (isolated molecules, harmonic)

## CO[C@@H]1CC[C@@H]2CCC[C@H]2C1, C10H18O

Frequencies (harmonic, cm-1): 54, 73, 108, 138, 204, 250, 287, 326, 334, 365, 420, 492, 525, 544, 622, 696, 769, 795, 840, 853, 896, 915, 933, 943, 966, 993, 1022, 1044, 1064, 1103, 1112, 1123, 1141, 1149, 1178, 1180, 1187, 1217, 1224, 1246, 1266, 1278, 1290, 1314, 1326, 1330, 1342, 1346, 1362, 1382, 1387, 1394, 1409, 1413, 1474, 1480, 1488, 1492, 1495, 1500, 1507, 1521, 1521, 2967, 2977, 2996, 3016, 3026, 3028, 3033, 3036, 3039, 3057, 3063, 3074, 3083, 3084, 3086, 3094, 3113, 3132
Zero-point energy: 703 kJ/mol
Entropy at 298.15 K (vibrations below 60 cm^-1 counted as 60): 422.1 J/(mol K)
Rotational constants (GHz): 2.174, 0.732, 0.653

## CO[C@@H]1CC[C@H]2CCC[C@@H]2C1, C10H18O

Frequencies (harmonic, cm-1): 62, 73, 104, 168, 191, 214, 271, 311, 326, 371, 443, 482, 489, 506, 605, 640, 770, 793, 844, 876, 914, 921, 924, 972, 981, 1011, 1025, 1047, 1071, 1096, 1113, 1132, 1147, 1155, 1178, 1183, 1203, 1217, 1240, 1247, 1266, 1277, 1291, 1306, 1321, 1325, 1332, 1343, 1349, 1371, 1389, 1405, 1408, 1411, 1480, 1488, 1493, 1495, 1501, 1502, 1506, 1519, 1521, 2948, 2970, 2984, 2996, 3016, 3023, 3035, 3036, 3038, 3057, 3064, 3072, 3079, 3086, 3093, 3095, 3113, 3134
Zero-point energy: 703 kJ/mol
Entropy at 298.15 K (vibrations below 60 cm^-1 counted as 60): 424.6 J/(mol K)
Rotational constants (GHz): 2.335, 0.669, 0.548

## CO[C@@H]1CC[C@H]2CCC[C@H]2C1, C10H18O

Frequencies (harmonic, cm-1): 69, 98, 113, 144, 196, 241, 276, 332, 349, 383, 403, 515, 569, 598, 651, 703, 778, 797, 829, 851, 893, 908, 912, 933, 959, 999, 1028, 1041, 1055, 1064, 1074, 1107, 1142, 1157, 1164, 1184, 1196, 1205, 1228, 1245, 1261, 1275, 1292, 1300, 1325, 1337, 1346, 1357, 1371, 1374, 1380, 1398, 1409, 1414, 1477, 1481, 1488, 1494, 1495, 1502, 1508, 1520, 1524, 2974, 2993, 3017, 3030, 3037, 3039, 3043, 3050, 3051, 3058, 3064, 3076, 3082, 3082, 3092, 3095, 3112, 3131
Zero-point energy: 704 kJ/mol
Entropy at 298.15 K (vibrations below 60 cm^-1 counted as 60): 416.7 J/(mol K)
Rotational constants (GHz): 1.965, 0.849, 0.699